# Conformers, calculated (gas phase, atoms numbered as in the SMILES, hydrogens last, ±0.004 eV)

## C[Si](C)(C)C/C(=N\O)[Si](C)(C)C

| conformer | shape | ΔE (eV) |
| --- | --- | --- |
| 1 | C1-Si2-C5-C6 7°; Si2-C5-C6-N7 72°; C6-N7-O8-H24 179°; C5-C6-Si9-C10 173° | 0.000 |
| 2 | C1-Si2-C5-C6 -3°; Si2-C5-C6-N7 -74°; C6-N7-O8-H24 -179°; C5-C6-Si9-C10 -168° | 0.001 |
| 3 | C1-Si2-C5-C6 156°; Si2-C5-C6-N7 -89°; C6-N7-O8-H24 -178°; C5-C6-Si9-C10 139° | 0.019 |
| 4 | C1-Si2-C5-C6 -158°; Si2-C5-C6-N7 -79°; C6-N7-O8-H24 -178°; C5-C6-Si9-C10 -173° | 0.036 |

## N#CCc1ncccc1Oc1ccccc1

| conformer | shape | ΔE (eV) |
| --- | --- | --- |
| 1 | C2-C3-C4-N5 -114°; C8-C9-O10-C11 30°; C9-O10-C11-C12 -114° | 0.000 |
| 2 | C2-C3-C4-N5 -124°; C8-C9-O10-C11 -116°; C9-O10-C11-C12 -155° | 0.029 |
| 3 | C2-C3-C4-N5 74°; C8-C9-O10-C11 98°; C9-O10-C11-C12 178° | 0.074 |

## CCOc1c(C)cnnc1C(=O)O

| conformer | shape | ΔE (eV) |
| --- | --- | --- |
| 1 | C1-C2-O3-C4 -159°; C2-O3-C4-C5 -116°; N9-C10-C11-O12 -177°; C10-C11-O13-H23 0°; hydrogen bond O13-H···N9 1.90 Å | 0.000 |
| 2 | C1-C2-O3-C4 134°; C2-O3-C4-C5 -139°; N9-C10-C11-O12 -167°; C10-C11-O13-H23 -4°; hydrogen bond O13-H···N9 1.90 Å | 0.008 |